Computed bond dissociation enthalpy by substituent (isolated molecules, 298.15 K, machine-learned potential, ±0.5 kcal/mol)

| substituent | molecule | product | bond dissociation enthalpy (kcal/mol) |
| --- | --- | --- | --- |
| ethyl | CCCC#CF | [CH2]CC + [C]#CF | 123.9 |
| H | CC#CF | [CH3] + [C]#CF | 124.8 |
| oxiranyl | FC#CCC1CO1 | [C]#CF + [CH2]C1CO1 | 121.0 |
| 4-(trifluoromethyl)phenyl | FC#CCc1ccc(C(F)(F)F)cc1 | [C]#CF + [CH2]c1ccc(C(F)(F)F)cc1 | 110.1 |
| trimethylsilyl | C[Si](C)(C)CC#CF | [CH2][Si](C)(C)C + [C]#CF | 123.6 |
| acetyl | CC(=O)CC#CF | [CH2]C(C)=O + [C]#CF | 116.7 |

| substituent | molecule | product | bond dissociation enthalpy (kcal/mol) |
| --- | --- | --- | --- |
| mercapto | CC(C)CNC(=O)OCS | CC(C)[CH]NC(=O)OCS + [H] | 94.8 |
| hydroxy | CC(C)CNC(=O)OCO | CC(C)[CH]NC(=O)OCO + [H] | 94.7 |
| formyl | CC(C)CNC(=O)OCC=O | CC(C)[CH]NC(=O)OCC=O + [H] | 95.4 |
| methyl | CCOC(=O)NCC(C)C | CCOC(=O)N[CH]C(C)C + [H] | 94.4 |
| carbamoyl | CC(C)CNC(=O)OCC(N)=O | CC(C)[CH]NC(=O)OCC(N)=O + [H] | 94.8 |
| acetamido | CC(=O)NCOC(=O)NCC(C)C | CC(=O)NCOC(=O)N[CH]C(C)C + [H] | 94.6 |
| trifluoromethyl | CC(C)CNC(=O)OCC(F)(F)F | CC(C)[CH]NC(=O)OCC(F)(F)F + [H] | 95.2 |
| tert-butyl | CC(C)CNC(=O)OCC(C)(C)C | CC(C)[CH]NC(=O)OCC(C)(C)C + [H] | 94.6 |
| methylsulfonyl | CC(C)CNC(=O)OCS(C)(=O)=O | CC(C)[CH]NC(=O)OCS(C)(=O)=O + [H] | 95.2 |
| benzyl | CC(C)CNC(=O)OCCc1ccccc1 | CC(C)[CH]NC(=O)OCCc1ccccc1 + [H] | 94.5 |
| cyclopropyl | CC(C)CNC(=O)OCC1CC1 | CC(C)[CH]NC(=O)OCC1CC1 + [H] | 95.0 |
| nitro | CC(C)CNC(=O)OC[N+](=O)[O-] | CC(C)[CH]NC(=O)OC[N+](=O)[O-] + [H] | 95.5 |
| dimethylamino | CC(C)CNC(=O)OCN(C)C | CC(C)[CH]NC(=O)OCN(C)C + [H] | 94.9 |
| cyano | CC(C)CNC(=O)OCC#N | CC(C)[CH]NC(=O)OCC#N + [H] | 95.2 |
| acetyl | CC(=O)COC(=O)NCC(C)C | CC(=O)COC(=O)N[CH]C(C)C + [H] | 95.2 |
| vinyl | C=CCOC(=O)NCC(C)C | C=CCOC(=O)N[CH]C(C)C + [H] | 94.6 |
| fluoro | CC(C)CNC(=O)OCF | CC(C)[CH]NC(=O)OCF + [H] | 97.0 |
| methoxy | COCOC(=O)NCC(C)C | COCOC(=O)N[CH]C(C)C + [H] | 95.4 |
| hydroxymethyl | CC(C)CNC(=O)OCCO | CC(C)[CH]NC(=O)OCCO + [H] | 94.4 |
| ethynyl | C#CCOC(=O)NCC(C)C | C#CCOC(=O)N[CH]C(C)C + [H] | 94.6 |

| substituent | molecule | product | bond dissociation enthalpy (kcal/mol) |
| --- | --- | --- | --- |
| 4-cyanophenyl | C#CCC(OC)(OC)c1ccc(C#N)cc1 | C#CC[C](OC)c1ccc(C#N)cc1 + C[O] | 79.9 |
| methoxycarbonyl | C#CCC(OC)(OC)C(=O)OC | C#CC[C](OC)C(=O)OC + C[O] | 78.7 |
| bromo | C#CCC(Br)(OC)OC | C#CC[C](Br)OC + C[O] | 90.6 |
| propargyl | C#CCC(CC#C)(OC)OC | C#CC[C](CC#C)OC + C[O] | 91.2 |
| H | C#CCC(OC)OC | C#CC[CH]OC + C[O] | 89.2 |
| methyl | C#CCC(C)(OC)OC | C#CC[C](C)OC + C[O] | 90.5 |
| vinyl | C#CCC(C=C)(OC)OC | C#CC[C](C=C)OC + C[O] | 77.6 |
| difluoromethyl | C#CCC(OC)(OC)C(F)F | C#CC[C](OC)C(F)F + C[O] | 88.2 |